Calculated conformers (isolated molecules, atoms numbered as in the SMILES, hydrogens last, ±0.1 kcal/mol):

CC(C)CC[C@@H](C)C(C)(C)C

conformer: shape | ΔE (kcal/mol)
- 1: C1-C2-C4-C5 180°; C2-C4-C5-C6 56°; C4-C5-C6-C7 57°; C5-C6-C8-C9 -64° | 0.00
- 2: C1-C2-C4-C5 -176°; C2-C4-C5-C6 168°; C4-C5-C6-C7 60°; C5-C6-C8-C9 57° | 0.05
- 3: C1-C2-C4-C5 -66°; C2-C4-C5-C6 171°; C4-C5-C6-C7 60°; C5-C6-C8-C9 176° | 0.99
- 4: C1-C2-C4-C5 62°; C2-C4-C5-C6 166°; C4-C5-C6-C7 -66°; C5-C6-C8-C9 41° | 1.67
- 5: C1-C2-C4-C5 -69°; C2-C4-C5-C6 -102°; C4-C5-C6-C7 59°; C5-C6-C8-C9 56° | 2.07

CN(c1cscn1)[C@@]1(S(N)(=O)=O)CCCCC[C@@H]1NO

- 1: C1-N2-C3-C4 -127°; C1-N2-C8-S9 -56°; N2-C8-S9-N10 -44°; C8-S9-N10-H26 67°; C17-C18-N19-O20 70° | 0.00
- 2: C1-N2-C3-C4 -114°; C1-N2-C8-S9 68°; N2-C8-S9-N10 -75°; C8-S9-N10-H26 -89°; C17-C18-N19-O20 143°; hydrogen bond N10-H···O20 2.23 Å; hydrogen bond O20-H···O11 2.02 Å | 2.02
- 3: C1-N2-C3-C4 35°; C1-N2-C8-S9 -67°; N2-C8-S9-N10 -75°; C8-S9-N10-H26 -88°; C17-C18-N19-O20 -57°; hydrogen bond O20-H···O12 1.92 Å | 2.60
- 4: C1-N2-C3-C4 -123°; C1-N2-C8-S9 83°; N2-C8-S9-N10 -37°; C8-S9-N10-H26 154°; C17-C18-N19-O20 72°; hydrogen bond N19-H···O11 2.23 Å | 3.79
- 5: C1-N2-C3-C4 119°; C1-N2-C8-S9 -83°; N2-C8-S9-N10 -42°; C8-S9-N10-H26 -51°; C17-C18-N19-O20 73° | 4.22